Calculated conformers (isolated molecules, atoms numbered as in the SMILES, hydrogens last, from a machine-learned potential, ±0.1 kcal/mol):

CC(=O)[C@]1(Sc2cnc(N(C)C)c3cn[nH]c23)CCCN1:

{"conformer": "1", "shape": "C1-C2-C4-S5 49°; C2-C4-S5-C6 -172°; C4-S5-C6-C7 118°; N8-C9-N10-C11 6°; hydrogen bond N16-H···N21 2.07 Å; hydrogen bond N21-H···O3 2.05 Å", "delta_e_kcal_per_mol": 0.00}
{"conformer": "2", "shape": "C1-C2-C4-S5 50°; C2-C4-S5-C6 -172°; C4-S5-C6-C7 118°; N8-C9-N10-C11 -6°; hydrogen bond N16-H···N21 2.07 Å; hydrogen bond N21-H···O3 2.05 Å", "delta_e_kcal_per_mol": 0.01}
{"conformer": "3", "shape": "C1-C2-C4-S5 72°; C2-C4-S5-C6 -162°; C4-S5-C6-C7 123°; N8-C9-N10-C11 5°; hydrogen bond N16-H···N21 1.99 Å; hydrogen bond N21-H···O3 2.12 Å", "delta_e_kcal_per_mol": 0.19}
{"conformer": "4", "shape": "C1-C2-C4-S5 102°; C2-C4-S5-C6 -60°; C4-S5-C6-C7 -96°; N8-C9-N10-C11 170°", "delta_e_kcal_per_mol": 2.88}
{"conformer": "5", "shape": "C1-C2-C4-S5 -92°; C2-C4-S5-C6 47°; C4-S5-C6-C7 -128°; N8-C9-N10-C11 172°; hydrogen bond N16-H···N21 2.02 Å", "delta_e_kcal_per_mol": 3.66}

CC(=O)[C@]1(Sc2ncon2)[C@H](NN)NCN[C@H]1N:

{"conformer": "1", "shape": "C1-C2-C4-S5 -154°; C2-C4-S5-C6 162°; C4-S5-C6-N7 -96°; C4-C11-N12-N13 93°; C11-N12-N13-H25 26°; C2 on C4 equatorial; S5 on C4 axial; N12 on C11 axial; N18 on C17 equatorial; hydrogen bond N14-H···N10 2.26 Å", "delta_e_kcal_per_mol": 0.00}
{"conformer": "2", "shape": "C1-C2-C4-S5 74°; C2-C4-S5-C6 38°; C4-S5-C6-N7 -77°; C4-C11-N12-N13 176°; C11-N12-N13-H25 98°; hydrogen bond N12-H···N16 2.20 Å", "delta_e_kcal_per_mol": 0.98}
{"conformer": "3", "shape": "C1-C2-C4-S5 75°; C2-C4-S5-C6 38°; C4-S5-C6-N7 -78°; C4-C11-N12-N13 170°; C11-N12-N13-H25 -79°; hydrogen bond N12-H···N16 2.23 Å", "delta_e_kcal_per_mol": 2.60}
{"conformer": "4", "shape": "C1-C2-C4-S5 -156°; C2-C4-S5-C6 42°; C4-S5-C6-N7 -159°; C4-C11-N12-N13 164°; C11-N12-N13-H25 74°; hydrogen bond N12-H···O3 2.30 Å", "delta_e_kcal_per_mol": 3.13}
{"conformer": "5", "shape": "C1-C2-C4-S5 43°; C2-C4-S5-C6 60°; C4-S5-C6-N7 -43°; C4-C11-N12-N13 -76°; C11-N12-N13-H25 82°", "delta_e_kcal_per_mol": 3.30}

CC(=O)[C@]1(Sc2ncon2)[C@@H](NN)NCN[C@H]1N:

{"conformer": "1", "shape": "C1-C2-C4-S5 12°; C2-C4-S5-C6 159°; C4-S5-C6-N7 -93°; C4-C11-N12-N13 -174°; C11-N12-N13-H25 -30°; C2 on C4 equatorial; S5 on C4 axial; N12 on C11 equatorial; N18 on C17 equatorial", "delta_e_kcal_per_mol": 0.00}
{"conformer": "2", "shape": "C1-C2-C4-S5 -25°; C2-C4-S5-C6 -49°; C4-S5-C6-N7 -169°; C4-C11-N12-N13 -80°; C11-N12-N13-H25 90°; C2 on C4 equatorial; S5 on C4 axial; N12 on C11 equatorial; N18 on C17 equatorial; hydrogen bond N13-H···N10 2.19 Å", "delta_e_kcal_per_mol": 1.42}
{"conformer": "3", "shape": "C1-C2-C4-S5 35°; C2-C4-S5-C6 71°; C4-S5-C6-N7 -32°; C4-C11-N12-N13 -169°; C11-N12-N13-H25 -74°; C2 on C4 axial; S5 on C4 equatorial; N12 on C11 axial; N18 on C17 axial; hydrogen bond N16-H···O3 2.19 Å", "delta_e_kcal_per_mol": 3.15}
{"conformer": "4", "shape": "C1-C2-C4-S5 -31°; C2-C4-S5-C6 -42°; C4-S5-C6-N7 179°; C4-C11-N12-N13 -75°; C11-N12-N13-H25 46°; C2 on C4 equatorial; S5 on C4 axial; N12 on C11 equatorial; N18 on C17 equatorial", "delta_e_kcal_per_mol": 4.38}
{"conformer": "5", "shape": "C1-C2-C4-S5 39°; C2-C4-S5-C6 38°; C4-S5-C6-N7 -173°; C4-C11-N12-N13 84°; C11-N12-N13-H25 -93°; C2 on C4 equatorial; S5 on C4 axial; N12 on C11 equatorial; N18 on C17 equatorial", "delta_e_kcal_per_mol": 5.82}

CC(=O)[C@]1(Sc2ncon2)[C@@H](NN)NCN[C@@H]1N:

{"conformer": "1", "shape": "C1-C2-C4-S5 69°; C2-C4-S5-C6 38°; C4-S5-C6-N7 74°; C4-C11-N12-N13 178°; C11-N12-N13-H25 144°; C2 on C4 equatorial; S5 on C4 axial; N12 on C11 equatorial; N18 on C17 axial; hydrogen bond N18-H···O3 2.20 Å", "delta_e_kcal_per_mol": 0.00}
{"conformer": "2", "shape": "C1-C2-C4-S5 -68°; C2-C4-S5-C6 -59°; C4-S5-C6-N7 93°; C4-C11-N12-N13 -168°; C11-N12-N13-H25 -72°; C2 on C4 axial; S5 on C4 equatorial; N12 on C11 axial; N18 on C17 equatorial", "delta_e_kcal_per_mol": 0.25}
{"conformer": "3", "shape": "C1-C2-C4-S5 -92°; C2-C4-S5-C6 -61°; C4-S5-C6-N7 -68°; C4-C11-N12-N13 -168°; C11-N12-N13-H25 -158°; C2 on C4 axial; S5 on C4 equatorial; N12 on C11 axial; N18 on C17 equatorial", "delta_e_kcal_per_mol": 0.87}
{"conformer": "4", "shape": "C1-C2-C4-S5 -91°; C2-C4-S5-C6 -60°; C4-S5-C6-N7 104°; C4-C11-N12-N13 -168°; C11-N12-N13-H25 -158°; C2 on C4 axial; S5 on C4 equatorial; N12 on C11 axial; N18 on C17 equatorial", "delta_e_kcal_per_mol": 1.35}
{"conformer": "5", "shape": "C1-C2-C4-S5 138°; C2-C4-S5-C6 -43°; C4-S5-C6-N7 175°; C4-C11-N12-N13 -160°; C11-N12-N13-H25 -76°; C2 on C4 equatorial; S5 on C4 axial; N12 on C11 equatorial; N18 on C17 axial; hydrogen bond N12-H···N10 2.18 Å", "delta_e_kcal_per_mol": 1.65}

CC(=O)[C@]1([N+](=O)[O-])C[C@H](O)C[C@H]1C=O:

{"conformer": "1", "shape": "C1-C2-C4-N5 -34°; C2-C4-N5-O6 144°; C8-C9-O10-H21 -14°; C11-C12-C13-O14 -173°; hydrogen bond O10-H···O3 2.04 Å", "delta_e_kcal_per_mol": 0.00}
{"conformer": "2", "shape": "C1-C2-C4-N5 -29°; C2-C4-N5-O6 -87°; C8-C9-O10-H21 -54°; C11-C12-C13-O14 96°; hydrogen bond O10-H···O3 2.13 Å", "delta_e_kcal_per_mol": 0.35}
{"conformer": "3", "shape": "C1-C2-C4-N5 55°; C2-C4-N5-O6 45°; C8-C9-O10-H21 -180°; C11-C12-C13-O14 -2°", "delta_e_kcal_per_mol": 1.02}
{"conformer": "4", "shape": "C1-C2-C4-N5 -12°; C2-C4-N5-O6 122°; C8-C9-O10-H21 72°; C11-C12-C13-O14 172°", "delta_e_kcal_per_mol": 1.62}

CC(=O)[C@]1([N+](=O)[O-])C[C@@H](O)C[C@@H]1C=O:

{"conformer": "1", "shape": "C1-C2-C4-N5 -7°; C2-C4-N5-O6 99°; C8-C9-O10-H21 -63°; C11-C12-C13-O14 -132°", "delta_e_kcal_per_mol": 0.00}
{"conformer": "2", "shape": "C1-C2-C4-N5 -28°; C2-C4-N5-O6 -79°; C8-C9-O10-H21 -62°; C11-C12-C13-O14 149°", "delta_e_kcal_per_mol": 2.02}
{"conformer": "3", "shape": "C1-C2-C4-N5 -24°; C2-C4-N5-O6 -75°; C8-C9-O10-H21 178°; C11-C12-C13-O14 -6°", "delta_e_kcal_per_mol": 2.12}
{"conformer": "4", "shape": "C1-C2-C4-N5 -24°; C2-C4-N5-O6 -72°; C8-C9-O10-H21 175°; C11-C12-C13-O14 158°", "delta_e_kcal_per_mol": 2.52}